Conformers (calculated, gas phase, atoms numbered as in the SMILES, hydrogens last, from a machine-learned potential, ±0.4 kJ/mol)

N#CC[C@H]1CC1=O

conformer	shape	ΔE (kJ/mol)
1	C2-C3-C4-C5 79°	0.00
2	C2-C3-C4-C5 -32°	2.54
3	C2-C3-C4-C5 -163°	4.71

NC[C@H]1CC1=O

conformer	shape	ΔE (kJ/mol)
1	H7-N1-C2-C3 -73°; N1-C2-C3-C4 -44°	0.00
2	H7-N1-C2-C3 -61°; N1-C2-C3-C4 -152°	1.10
3	H7-N1-C2-C3 63°; N1-C2-C3-C4 -156°	1.54
4	H7-N1-C2-C3 -56°; N1-C2-C3-C4 78°	1.87

O=C(O)C[C@H]1CC1=O

conformer	shape	ΔE (kJ/mol)
1	O1-C2-O3-H9 1°; O1-C2-C4-C5 6°; C2-C4-C5-C6 83°	0.00
2	O1-C2-O3-H9 0°; O1-C2-C4-C5 -104°; C2-C4-C5-C6 74°	2.44
3	O1-C2-O3-H9 0°; O1-C2-C4-C5 -14°; C2-C4-C5-C6 -167°	3.39
4	O1-C2-O3-H9 -1°; O1-C2-C4-C5 139°; C2-C4-C5-C6 -157°	6.22

O=C1C[C@H]1B(O)O

conformer	shape	ΔE (kJ/mol)
1	C3-C4-B5-O6 14°; C4-B5-O6-H11 177°; C4-B5-O7-H12 0°	0.00
2	C3-C4-B5-O6 55°; C4-B5-O6-H11 10°; C4-B5-O7-H12 -180°	5.97
3	C3-C4-B5-O6 18°; C4-B5-O6-H11 177°; C4-B5-O7-H12 -178°	10.36

O=C1C[C@H]1C1CCC1

conformer	shape	ΔE (kJ/mol)
1	C3-C4-C5-C6 42°	0.00
2	C3-C4-C5-C6 166°	0.86
3	C3-C4-C5-C6 152°	2.16
4	C3-C4-C5-C6 -91°	4.15
5	C3-C4-C5-C6 -72°	5.93

O=C[C@H]1CC1=O

conformer	shape	ΔE (kJ/mol)
1	O1-C2-C3-C4 -6°	0.00
2	O1-C2-C3-C4 154°	5.51